Acidities (calculated, gas phase, 298.15 K, machine-learned potential, ±0.02 eV)

**OB(O)C1CC2CSCC2C1**

ion formed	atom	deprotonation enthalpy (eV)
[O-]B(O)C1CC2CSCC2C1	O	15.326

**OB(O)C1CCC2CCCNC2CC1**

ion formed	atom	deprotonation enthalpy (eV)
[O-]B(O)C1CCC2CCCNC2CC1	O	15.438
OB(O)C1CCC2CCC[N-]C2CC1	N	16.799

**OB(O)C1CCCC1Cl**

ion formed	atom	deprotonation enthalpy (eV)
[O-]B(O)C1CCCC1Cl	O	15.420

**OB(O)C1CCCCN1**

ion formed	atom	deprotonation enthalpy (eV)
[O-]B(O)C1CCCCN1	O	15.433
OB(O)C1CCCC[N-]1	N	16.366

**OB(O)C1CCCCO1**

ion formed	atom	deprotonation enthalpy (eV)
[O-]B(O)C1CCCCO1	O	15.436

**OB(O)C1CCCN1**

ion formed	atom	deprotonation enthalpy (eV)
[O-]B(O)C1CCCN1	O	15.276
OB(O)C1CCC[N-]1	N	16.281

**OB(O)C1CCCNC1**

ion formed	atom	deprotonation enthalpy (eV)
[O-]B(O)C1CCCNC1	O	15.331

**OB(O)C1CCCS1**

ion formed	atom	deprotonation enthalpy (eV)
[O-]B(O)C1CCCS1	O	15.512

**OB(O)C1CCCc2ccncc21**

ion formed	atom	deprotonation enthalpy (eV)
[O-]B(O)C1CCCc2ccncc21	O	15.237

**OB(O)C1CCNCC1**

ion formed	atom	deprotonation enthalpy (eV)
[O-]B(O)C1CCNCC1	O	15.470
OB(O)C1CC[N-]CC1	N	16.732

**OB(O)C1CCOC(C(O)C2CCCC2)CC1**

ion formed	atom	deprotonation enthalpy (eV)
[O-]B(O)C1CCOC(C(O)C2CCCC2)CC1	O	15.250
[O-]C(C1CCCC1)C1CCC(B(O)O)CCO1	O	15.801